Electron affinities of radicals (calculated, gas phase, 298.15 K, from a machine-learned potential, ±0.6 kcal/mol)

radical: anion | electron affinity (kcal/mol)
[CH2]S(=O)(=O)c1nccc(CC)n1: [CH2-]S(=O)(=O)c1nccc(CC)n1 | 54.8
[CH2]C(=O)OC=NCc1ccc(Cl)cc1: [CH2-]C(=O)OC=NCc1ccc(Cl)cc1 | 61.8